Calculated enthalpies of homolysis of COC(=O)c1c[nH]c2cc(N(C)C)ccc12 (isolated molecules, 298.15 K, ±3 kJ/mol)

| bond | radicals formed | enthalpy of homolysis (kJ/mol) |
| --- | --- | --- |
| C-H | COC(=O)c1[c][nH]c2cc(N(C)C)ccc12 + hydrogen atom, [H] | 503 |
| C-C | CO[C]=O + CN(C)c1ccc2[c]c[nH]c2c1 | 491 |
| C-H | COC(=O)c1c[nH]c2cc(N(C)C)c[c]c12 + hydrogen atom, [H] | 477 |
| C-H | COC(=O)c1c[nH]c2[c]c(N(C)C)ccc12 + hydrogen atom, [H] | 472 |
| C-H | COC(=O)c1c[nH]c2cc(N(C)C)[c]cc12 + hydrogen atom, [H] | 465 |
| C-O | methoxy radical, C[O] + CN(C)c1ccc2c([C]=O)c[nH]c2c1 | 415 |
| C-H | [CH2]OC(=O)c1c[nH]c2cc(N(C)C)ccc12 + hydrogen atom, [H] | 412 |
| C-N | COC(=O)c1c[nH]c2c[c]ccc12 + C[N]C | 392 |
| C-H | [CH2]N(C)c1ccc2c(C(=O)OC)c[nH]c2c1 + hydrogen atom, [H] | 376 |
| C-O | methyl radical, [CH3] + CN(C)c1ccc2c(C([O])=O)c[nH]c2c1 | 364 |
| N-H | COC(=O)C1=C[N]c2cc(N(C)C)ccc21 + hydrogen atom, [H] | 363 |
| C-N | C[N]c1ccc2c(C(=O)OC)c[nH]c2c1 + methyl radical, [CH3] | 282 |